## Conformers (computed, gas phase, atoms numbered as in the SMILES, hydrogens last, from a machine-learned potential, ±0.4 kJ/mol)

### C/N=C(/F)Cc1ccc(OC)cc1

conformer: shape, relative energy (kJ/mol)
- 1: N2-C3-C5-C6 -92°; C3-C5-C6-C7 112°; C8-C9-O10-C11 -1°, 0.00
- 2: N2-C3-C5-C6 -87°; C3-C5-C6-C7 -68°; C8-C9-O10-C11 180°, 0.17
- 3: N2-C3-C5-C6 73°; C3-C5-C6-C7 37°; C8-C9-O10-C11 1°, 0.57
- 4: N2-C3-C5-C6 -93°; C3-C5-C6-C7 110°; C8-C9-O10-C11 180°, 1.14
- 5: N2-C3-C5-C6 109°; C3-C5-C6-C7 -95°; C8-C9-O10-C11 -180°, 1.55

### C/N=C(\F)Cc1ccc(OC)cc1

- 1: N2-C3-C5-C6 110°; C3-C5-C6-C7 101°; C8-C9-O10-C11 -1°, 0.00
- 2: N2-C3-C5-C6 -111°; C3-C5-C6-C7 -97°; C8-C9-O10-C11 180°, 0.27
- 3: N2-C3-C5-C6 -109°; C3-C5-C6-C7 -106°; C8-C9-O10-C11 0°, 0.85
- 4: N2-C3-C5-C6 108°; C3-C5-C6-C7 -78°; C8-C9-O10-C11 1°, 1.01
- 5: N2-C3-C5-C6 -110°; C3-C5-C6-C7 -97°; C8-C9-O10-C11 -179°, 1.33

### C/N=C(\N)CCC#N

- 1: N2-C3-N4-H12 163°; N2-C3-C5-C6 4°; C3-C5-C6-C7 -179°, 0.00
- 2: N2-C3-N4-H12 -20°; N2-C3-C5-C6 95°; C3-C5-C6-C7 66°, 1.30
- 3: N2-C3-N4-H12 157°; N2-C3-C5-C6 115°; C3-C5-C6-C7 -58°, 12.99

17
C/N=C(\N)CCC#N conformer 1, 0.00 kJ/mol
C 2.093 -1.439 -0.243
N 0.846 -0.742 -0.501
C 0.374 -0.042 0.454
N 0.924 0.071 1.715
C -0.920 0.704 0.276
C -1.560 0.424 -1.079
C -2.796 1.188 -1.239
N -3.769 1.805 -1.340
H 2.371 -2.012 -1.122
H 2.004 -2.129 0.602
H 2.912 -0.744 -0.028
H 0.612 0.835 2.287
H 1.895 -0.162 1.823
H -0.732 1.775 0.382
H -1.606 0.426 1.078
H -0.871 0.679 -1.881
H -1.778 -0.637 -1.182

17
C/N=C(\N)CCC#N conformer 2, 1.30 kJ/mol
C -2.535 -0.041 0.591
N -1.284 0.696 0.610
C -0.400 0.334 -0.237
N -0.548 -0.654 -1.189
C 0.921 1.053 -0.242
C 1.983 0.325 0.595
C 2.348 -0.964 0.008
N 2.594 -1.969 -0.509
H -3.199 0.359 1.350
H -3.036 0.041 -0.379
H -2.388 -1.106 0.805
H -1.282 -1.324 -1.039
H 0.292 -1.053 -1.570
H 1.284 1.183 -1.262
H 0.756 2.032 0.198
H 1.608 0.159 1.604
H 2.886 0.930 0.667

17
C/N=C(\N)CCC#N conformer 3, 12.99 kJ/mol
C -0.780 1.727 1.701
N -0.437 0.351 1.393
C 0.339 0.162 0.400
N 0.840 1.147 -0.436
C 0.690 -1.245 0.008
C 0.160 -1.626 -1.381
C -1.295 -1.497 -1.477
N -2.443 -1.395 -1.557
H -1.417 1.748 2.580
H 0.108 2.334 1.917
H -1.322 2.199 0.876
H 1.689 0.933 -0.928
H 0.795 2.093 -0.102
H 1.775 -1.375 0.001
H 0.271 -1.902 0.765
H 0.426 -2.657 -1.608
H 0.601 -0.996 -2.153

### C/N=C(/N)CCC(=O)O

- 1: N2-C3-N4-H13 14°; N2-C3-C5-C6 -85°; C3-C5-C6-C7 -74°; C5-C6-C7-O8 -7°; C6-C7-O9-H19 179°; hydrogen bond N4-H···O8 2.18 Å, 0.00
- 2: N2-C3-N4-H13 14°; N2-C3-C5-C6 116°; C3-C5-C6-C7 81°; C5-C6-C7-O8 15°; C6-C7-O9-H19 -178°; hydrogen bond N4-H···O8 2.26 Å, 2.19
- 3: N2-C3-N4-H13 146°; N2-C3-C5-C6 92°; C3-C5-C6-C7 179°; C5-C6-C7-O8 -3°; C6-C7-O9-H19 180°, 6.13
- 4: N2-C3-N4-H13 -13°; N2-C3-C5-C6 -94°; C3-C5-C6-C7 -178°; C5-C6-C7-O8 103°; C6-C7-O9-H19 178°, 10.59
- 5: N2-C3-N4-H13 -13°; N2-C3-C5-C6 -99°; C3-C5-C6-C7 -68°; C5-C6-C7-O8 138°; C6-C7-O9-H19 -177°, 10.75

19
C/N=C(/N)CCC(=O)O conformer 1, 0.00 kJ/mol
C -2.525 -0.328 0.559
N -1.812 0.921 0.356
C -0.746 0.908 -0.348
N -0.119 2.098 -0.648
C -0.095 -0.318 -0.949
C 0.831 -1.031 0.033
C 2.131 -0.310 0.256
O 2.516 0.663 -0.342
O 2.862 -0.899 1.218
H -2.899 -0.746 -0.380
H -1.917 -1.095 1.046
H -3.383 -0.137 1.197
H -0.443 2.874 -0.094
H 0.879 2.043 -0.772
H 0.467 -0.034 -1.838
H -0.874 -1.013 -1.257
H 1.087 -2.028 -0.331
H 0.358 -1.174 1.004
H 3.682 -0.394 1.290

19
C/N=C(/N)CCC(=O)O conformer 2, 2.19 kJ/mol
C -0.425 -1.390 2.489
N -0.685 -1.762 1.109
C -0.648 -0.866 0.203
N -0.787 -1.249 -1.117
C -0.386 0.610 0.393
C 0.894 1.073 -0.298
C 0.724 1.325 -1.771
O -0.325 1.440 -2.353
O 1.910 1.459 -2.388
H -1.225 -0.770 2.903
H -0.373 -2.297 3.086
H 0.520 -0.856 2.617
H -1.130 -2.189 -1.226
H -1.178 -0.567 -1.746
H -1.228 1.176 -0.008
H -0.319 0.829 1.454
H 1.709 0.363 -0.162
H 1.233 2.020 0.129
H 1.717 1.649 -3.315

19
C/N=C(/N)CCC(=O)O conformer 3, 6.13 kJ/mol
C 1.309 0.661 -2.069
N 0.765 1.708 -1.220
C -0.135 1.396 -0.375
N -0.580 2.362 0.517
C -0.717 0.026 -0.136
C 0.055 -0.691 0.966
C -0.505 -2.054 1.256
O -1.485 -2.535 0.749
O 0.229 -2.704 2.182
H 2.146 1.070 -2.628
H 1.674 -0.202 -1.507
H 0.571 0.305 -2.792
H -1.551 2.308 0.771
H -0.277 3.290 0.269
H -0.689 -0.562 -1.050
H -1.764 0.107 0.156
H 0.039 -0.115 1.892
H 1.108 -0.807 0.704
H -0.195 -3.560 2.314

19
C/N=C(/N)CCC(=O)O conformer 4, 10.59 kJ/mol
C 1.853 0.636 1.517
N 1.228 -0.664 1.699
C 0.463 -1.105 0.782
N -0.225 -2.290 0.991
C 0.111 -0.413 -0.512
C -1.196 0.380 -0.355
C -1.573 1.026 -1.656
O -2.421 0.637 -2.414
O -0.806 2.108 -1.917
H 1.159 1.410 1.179
H 2.271 0.955 2.467
H 2.674 0.582 0.798
H 0.109 -2.805 1.789
H -0.389 -2.857 0.177
H 0.916 0.255 -0.811
H -0.015 -1.155 -1.302
H -1.068 1.147 0.407
H -2.002 -0.285 -0.059
H -1.089 2.438 -2.779

### C/N=C(\N)CCC(=O)O

- 1: N2-C3-N4-H13 -167°; N2-C3-C5-C6 -15°; C3-C5-C6-C7 80°; C5-C6-C7-O8 113°; C6-C7-O9-H19 5°; hydrogen bond O9-H···N2 1.73 Å, 0.00
- 2: N2-C3-N4-H13 173°; N2-C3-C5-C6 -20°; C3-C5-C6-C7 82°; C5-C6-C7-O8 116°; C6-C7-O9-H19 4°; hydrogen bond O9-H···N2 1.72 Å, 0.77
- 3: N2-C3-N4-H13 -161°; N2-C3-C5-C6 94°; C3-C5-C6-C7 77°; C5-C6-C7-O8 3°; C6-C7-O9-H19 -179°; hydrogen bond N4-H···O8 2.11 Å, 5.06
- 4: N2-C3-N4-H13 166°; N2-C3-C5-C6 114°; C3-C5-C6-C7 81°; C5-C6-C7-O8 4°; C6-C7-O9-H19 -179°; hydrogen bond N4-H···O8 2.12 Å, 5.87
- 5: N2-C3-N4-H13 -153°; N2-C3-C5-C6 50°; C3-C5-C6-C7 67°; C5-C6-C7-O8 6°; C6-C7-O9-H19 -180°, 7.42

19
C/N=C(\N)CCC(=O)O conformer 1, 0.00 kJ/mol
C -1.793 -1.701 0.154
N -0.770 -0.732 -0.194
C 0.051 -0.383 0.724
N 0.053 -0.889 1.997
C 1.141 0.619 0.443
C 1.418 0.893 -1.036
C 0.438 1.852 -1.695
O 0.769 2.944 -2.080
O -0.811 1.407 -1.828
H -2.469 -1.314 0.924
H -2.388 -1.925 -0.726
H -1.355 -2.634 0.519
H 0.604 -0.416 2.689
H -0.775 -1.343 2.337
H 2.056 0.243 0.905
H 0.895 1.550 0.960
H 2.398 1.352 -1.133
H 1.418 -0.051 -1.583
H -0.882 0.528 -1.374

19
C/N=C(\N)CCC(=O)O conformer 2, 0.77 kJ/mol
C 0.294 2.373 0.636
N 0.296 0.936 0.435
C -0.363 0.475 -0.562
N -1.081 1.235 -1.435
C -0.417 -1.008 -0.823
C 0.691 -1.827 -0.156
C 0.439 -2.170 1.304
O 0.305 -3.305 1.681
O 0.384 -1.138 2.143
H -0.712 2.751 0.841
H 0.923 2.616 1.487
H 0.689 2.903 -0.237
H -1.483 0.819 -2.252
H -1.102 2.233 -1.358
H -0.357 -1.159 -1.902
H -1.399 -1.374 -0.516
H 0.792 -2.776 -0.674
H 1.635 -1.286 -0.234
H 0.467 -0.297 1.621

19
C/N=C(\N)CCC(=O)O conformer 3, 5.06 kJ/mol
C -2.070 2.104 -0.330
N -1.823 0.679 -0.207
C -0.772 0.342 0.438
N 0.106 1.201 1.057
C -0.455 -1.124 0.577
C 0.493 -1.636 -0.503
C 1.931 -1.259 -0.289
O 2.380 -0.655 0.655
O 2.713 -1.698 -1.291
H -1.259 2.620 -0.857
H -2.984 2.262 -0.895
H -2.190 2.581 0.649
H 1.020 0.833 1.266
H 0.075 2.170 0.797
H -1.399 -1.654 0.484
H -0.035 -1.328 1.562
H 0.466 -2.726 -0.551
H 0.189 -1.282 -1.488
H 3.615 -1.431 -1.073

19
C/N=C(\N)CCC(=O)O conformer 4, 5.87 kJ/mol
C -2.566 0.236 1.660
N -2.054 -0.065 0.336
C -0.809 -0.351 0.265
N 0.075 -0.349 1.318
C -0.214 -0.659 -1.083
C 0.806 0.371 -1.556
C 2.180 0.198 -0.972
O 2.539 -0.692 -0.240
O 3.018 1.164 -1.387
H -2.069 1.106 2.102
H -3.628 0.452 1.593
H -2.442 -0.608 2.349
H 0.968 -0.791 1.179
H -0.292 -0.353 2.251
H -1.046 -0.686 -1.780
H 0.254 -1.645 -1.064
H 0.930 0.313 -2.639
H 0.474 1.388 -1.345
H 3.876 0.972 -0.988

### C/N=C(/N)CF

- 1: N2-C3-N4-H10 16°; N2-C3-C5-F6 -168°, 0.00
- 2: N2-C3-N4-H10 -152°; N2-C3-C5-F6 -62°, 12.05

13
C/N=C(/N)CF conformer 1, 0.00 kJ/mol
C -1.744 0.428 -0.495
N -1.039 -0.288 0.556
C 0.234 -0.307 0.505
N 0.974 -0.893 1.500
C 1.044 0.369 -0.575
F 2.370 -0.027 -0.529
H -1.663 -0.085 -1.458
H -1.389 1.454 -0.628
H -2.798 0.477 -0.238
H 0.449 -1.499 2.106
H 1.900 -1.195 1.258
H 0.652 0.115 -1.558
H 1.011 1.450 -0.446

13
C/N=C(/N)CF conformer 2, 12.05 kJ/mol
C 0.036 1.097 -1.504
N 0.191 -0.292 -1.120
C 0.089 -0.620 0.102
N 0.338 -1.927 0.485
C -0.225 0.313 1.251
F 0.768 1.269 1.375
H -0.487 1.137 -2.457
H -0.507 1.713 -0.782
H 1.018 1.546 -1.647
H -0.134 -2.261 1.306
H 0.356 -2.578 -0.282
H -1.168 0.831 1.080
H -0.277 -0.229 2.193